A distorted molecule, computed positions (bohr) and forces (hartree/bohr, ±0.00018). Atoms in the order of the SMILES, hydrogens last

C=C(CO/C=C\C#N)Oc1ccccc1

Energy above the relaxed shape: 0.2096 hartree

atom  x (bohr)  y (bohr)  z (bohr)  Fx (hartree/bohr)  Fy (hartree/bohr)  Fz (hartree/bohr)
C1    -0.526    0.034     -2.905    -0.0325            0.0176             0.0157
C2    1.406     -0.667    -1.417    -0.0113            -0.0039            -0.0605
C3    3.991     -0.520    -2.377    0.0182             -0.0172            -0.0336
O4    4.321     0.778     -4.738    0.0042             0.0692             0.0399
C5    4.559     3.619     -4.384    0.0055             -0.2099            -0.1223
C6    4.147     4.967     -2.583    -0.0429            0.0994             0.1478
C7    3.192     4.506     -0.053    0.0487             0.0151             -0.1690
N8    2.887     4.326     1.991     -0.0331            -0.0138            0.1582
O9    1.439     -1.920    0.725     -0.0582            -0.0131            0.0443
C10   -1.250    -2.168    1.883     0.0895             -0.0070            -0.0694
C11   -2.359    -4.471    1.431     -0.1043            0.2042             0.1991
C12   -4.603    -4.367    3.023     -0.0968            -0.0885            -0.0383
C13   -5.906    -2.389    4.305     0.1928             0.0271             -0.0753
C14   -4.160    -0.109    4.412     -0.0937            -0.0401            0.0169
C15   -2.091    0.066     2.883     0.0322             0.0396             0.0602
H16   -0.316    1.232     -4.614    0.0043             -0.0181            0.0155
H17   -2.456    -0.114    -2.086    0.0148             0.0016             -0.0130
H18   4.965     0.215     -0.837    0.0329             0.0246             0.0213
H19   4.913     -2.353    -2.720    -0.0132            -0.0002            0.0027
H20   4.946     4.110     -6.198    0.0183             0.0267             -0.0435
H21   4.495     6.880     -3.053    -0.0006            0.0215             0.0058
H22   -1.869    -5.654    0.314     0.0627             -0.1541            -0.1301
H23   -6.113    -6.329    2.698     0.0498             0.0553             0.0133
H24   -7.446    -2.580    5.305     -0.0779            -0.0107            0.0486
H25   -4.970    1.202     5.787     0.0173             0.0138             -0.0126
H26   -0.721    1.767     3.319     -0.0265            -0.0392            -0.0217